Calculated forces (±0.009 eV/Å), one bond to hydrogen stretched or pressed. Atoms in the order of the SMILES, hydrogens last

| molecule | bond | relaxed length (Å) | length (Å) | force on H, away from its neighbour (eV/Å) | energy above the relaxed shape (eV) |
| --- | --- | --- | --- | --- | --- |
| CSC[C@H](C)C=O | C1–H10 | 1.09 | 0.96 | 6.41 | 0.37 |
| CO/C(CCF)=N\C[SiH3] | C5–H15 | 1.08 | 1.00 | 3.72 | 0.15 |
| C#C[C@H]1C(=O)N[C@H]1CC | C3–H11 | 1.09 | 1.31 | -3.92 | 0.53 |
| c1ccc(O[C@H]2CC[C@H]([C@H]3CO3)C2)cc1 | C11–H27 | 1.08 | 0.95 | 6.57 | 0.37 |